**Tautomeric equilibria (calculated, gas phase, 298.15 K, ±0.9 kcal/mol)**

{"tautomer_a": "O=C(Nc1c[nH]c(C(F)(F)F)c1)Nc1ccc2c[nH]nc2c1", "tautomer_b": "O=C(Nc1c[nH]c(C(F)(F)F)c1)Nc1ccc2cn[nH]c2c1", "delta_h_a_to_b_kcal_per_mol": -4.5, "delta_g_a_to_b_kcal_per_mol": -4.7, "b_at_equilibrium": ">99"}
{"tautomer_a": "OC(=Nc1c[nH]c(C(F)(F)F)c1)Nc1ccc2cn[nH]c2c1", "tautomer_b": "O=C(Nc1c[nH]c(C(F)(F)F)c1)Nc1ccc2cn[nH]c2c1", "delta_h_a_to_b_kcal_per_mol": -13.2, "delta_g_a_to_b_kcal_per_mol": -13.4, "b_at_equilibrium": ">99"}
{"tautomer_a": "OC(=Nc1ccc2cn[nH]c2c1)Nc1c[nH]c(C(F)(F)F)c1", "tautomer_b": "O=C(Nc1c[nH]c(C(F)(F)F)c1)Nc1ccc2cn[nH]c2c1", "delta_h_a_to_b_kcal_per_mol": -13.3, "delta_g_a_to_b_kcal_per_mol": -13.3, "b_at_equilibrium": ">99"}
{"tautomer_a": "OC(=Nc1c[nH]c(C(F)(F)F)c1)Nc1ccc2c[nH]nc2c1", "tautomer_b": "O=C(Nc1c[nH]c(C(F)(F)F)c1)Nc1ccc2cn[nH]c2c1", "delta_h_a_to_b_kcal_per_mol": -18.8, "delta_g_a_to_b_kcal_per_mol": -19.0, "b_at_equilibrium": ">99"}